**Calculated vibrations (isolated molecules, harmonic)**

C=CN[C@H](C=C)c1ccc(C)cc1, C12H15N

Vibrational wavenumbers, cm⁻¹: 18, 34, 58, 73, 96, 154, 165, 218, 259, 304, 342, 373, 381, 408, 412, 509, 529, 571, 646, 663, 686, 704, 730, 789, 826, 831, 852, 859, 947, 954, 966, 989, 996, 1008, 1013, 1026, 1039, 1064, 1066, 1129, 1170, 1194, 1203, 1242, 1249, 1293, 1311, 1315, 1332, 1345, 1367, 1417, 1442, 1459, 1462, 1496, 1502, 1506, 1553, 1626, 1664, 1691, 1693, 2973, 3038, 3104, 3126, 3144, 3156, 3161, 3169, 3170, 3180, 3180, 3198, 3238, 3264, 3604
Zero-point energy: 150.0 kcal/mol
Entropy at 298.15 K (vibrations below 60 cm^-1 counted as 60): 480.8 J/(mol K)
Rotational constants (GHz): 1.233, 0.524, 0.428

C=CN[C@H](C=C)c1ccc([N+](=O)[O-])cc1, C11H12N2O2

Vibrational wavenumbers, cm⁻¹: 26, 48, 56, 72, 90, 144, 150, 203, 230, 282, 304, 351, 365, 383, 417, 490, 512, 525, 532, 628, 637, 682, 695, 712, 722, 768, 831, 834, 852, 870, 882, 953, 957, 986, 996, 1002, 1013, 1025, 1034, 1068, 1120, 1134, 1169, 1191, 1198, 1248, 1292, 1311, 1317, 1340, 1344, 1366, 1387, 1446, 1459, 1463, 1505, 1531, 1584, 1648, 1656, 1691, 1694, 2978, 3146, 3157, 3171, 3179, 3183, 3206, 3234, 3234, 3242, 3265, 3605
Zero-point energy: 134.4 kcal/mol
Entropy at 298.15 K (vibrations below 60 cm^-1 counted as 60): 497.3 J/(mol K)
Rotational constants (GHz): 1.130, 0.324, 0.287

C=CN[C@H](C=C)c1ccncc1, C10H12N2

Vibrational wavenumbers, cm⁻¹: 33, 70, 75, 110, 170, 190, 269, 278, 344, 377, 384, 417, 511, 542, 604, 673, 685, 689, 708, 758, 820, 833, 858, 891, 952, 959, 982, 995, 1005, 1009, 1013, 1026, 1066, 1087, 1106, 1170, 1204, 1236, 1243, 1269, 1298, 1316, 1332, 1344, 1378, 1443, 1459, 1464, 1504, 1529, 1614, 1645, 1691, 1693, 2976, 3145, 3158, 3168, 3170, 3172, 3182, 3186, 3210, 3241, 3265, 3607
Zero-point energy: 125.5 kcal/mol
Entropy at 298.15 K (vibrations below 60 cm^-1 counted as 60): 439.4 J/(mol K)
Rotational constants (GHz): 1.260, 0.758, 0.569

C=CN[C@H]([SiH3])C=C, C5H11NSi

Vibrational wavenumbers, cm⁻¹: 79, 100, 142, 172, 191, 206, 299, 310, 420, 526, 557, 597, 642, 667, 703, 813, 837, 926, 932, 943, 959, 963, 987, 1001, 1018, 1032, 1116, 1172, 1245, 1319, 1326, 1343, 1445, 1458, 1522, 1682, 1695, 2243, 2257, 2266, 3014, 3143, 3156, 3170, 3180, 3245, 3266, 3618
Zero-point energy: 91.4 kcal/mol
Entropy at 298.15 K (vibrations below 60 cm^-1 counted as 60): 390.6 J/(mol K)
Rotational constants (GHz): 2.971, 1.511, 1.157